**Tautomeric equilibria (computed, gas phase, 298.15 K, from a machine-learned potential, ±0.02 eV)**

tautomer A,tautomer B,ΔH (A to B) (eV),ΔG (A to B) (eV)
C#CCC=CC(=O)OCC(C)=O,C#CCC=CC(=O)OCC(=C)O,0.398,0.435
C#CCC=CC(=O)OCC(C)=O,C#CCC=CC(=O)OC=C(C)O,0.360,0.354
C=C(C)COC(=O)C=CC(N)=O,C=C(C)COC(=O)C=CC(=N)O,0.461,0.497
C=CC(=O)OCC(=O)O,C=CC(=O)OC=C(O)O,1.050,1.072